# Reaction thermochemistry (computed, gas phase, 298.15 K, from a machine-learned potential, ±0.02 eV)

| reaction | type | ΔH (eV) | ΔG (eV) |
| --- | --- | --- | --- |
| CC#CCS + SCBr → CC#CCSSCBr + [H][H] | reverse of the cleavage of the disulfide with hydrogen | 0.137 | 0.310 |
| ClCC#CCSSCBr + Cl → CC#CCSSCBr + ClCl | reverse of the chlorination of a saturated carbon | 1.057 | 0.988 |
| COC=CC(O)Cl + Cl → COC=CCO + ClCl | reverse of the chlorination of a saturated carbon | 1.441 | 1.423 |
| COC(Br)CCO → COC=CCO + Br | reverse of the addition of hydrogen bromide to the C=C bond | 0.793 | 0.325 |
| CC(C)CCN + O=C=O → CC(C)(CCN)C(=O)O | reverse of the loss of carbon dioxide | 0.185 | 0.705 |
| COC(=O)C(C)(C)CCN + O → CC(C)(CCN)C(=O)O + CO | reverse of the esterification with methanol | 0.220 | 0.163 |
| C=C1CCNCC1 + O → OCC1CCNCC1 | reverse of the loss of water | -0.295 | 0.181 |
| OCC1CCNCC1Cl + Cl → OCC1CCNCC1 + ClCl | reverse of the chlorination of a saturated carbon | 1.388 | 1.366 |
| C=CCSCN(C)CCl + Cl → C=CCSCN(C)C + ClCl | reverse of the chlorination of a saturated carbon | 1.486 | 1.465 |
| C=CC + CSCN(C)C → C=CCSCN(C)C + C | reverse of the exchange of groups with methane | -0.199 | -0.096 |